## Calculated enthalpies of isomers (gas phase, 298.15 K)

### C12H15N7O4S (±0.3 kcal/mol)

| isomer | ΔH relative to the lowest isomer listed (kcal/mol) |
| --- | --- |
| C=CCN[C@H](NO)[C@](c1ncc[nH]1)(c1cnsc1C(N)=O)[N+](=O)[O-] | 0.0 |
| C=CCN[C@H](NO)[C@@](c1ncc[nH]1)(c1cnsc1C(N)=O)[N+](=O)[O-] | 1.1 |

### C5H8O5 (±0.5 kcal/mol)

| isomer | ΔH relative to the lowest isomer listed (kcal/mol) |
| --- | --- |
| O=C(O)CC[C@H](O)C(=O)O | 0.0 |
| CC(=O)O[C@H](O)CC(=O)O | 0.4 |

### C7H12N2O2 (±0.5 kcal/mol)

| isomer | ΔH relative to the lowest isomer listed (kcal/mol) |
| --- | --- |
| CC(=O)N[C@H]1CC[C@@H]1C(N)=O | 0.0 |
| CCC[C@](N)(C#N)C(=O)OC | 18.0 |
| CC(=O)[C@](N)(C#N)CCCO | 25.3 |
| COC(=O)CCCCC=[N+]=[N-] | 49.1 |
| CC(=O)[C@]12NCC[C@H]1CON2 | 56.1 |
| C=C(C)CC(=O)O/N=C/CN | 61.5 |

### C8H13NO6 (±0.7 kcal/mol)

| isomer | ΔH relative to the lowest isomer listed (kcal/mol) |
| --- | --- |
| COC(=O)C[C@H](C(=O)O)C(=O)NCCO | 0.0 |
| CC[C@H]1[C@H](O[C@@H](CO)[N+](=O)[O-])[C@H]1C(=O)O | 102.7 |

### C8H12O3S (±0.2 kcal/mol)

| isomer | ΔH relative to the lowest isomer listed (kcal/mol) |
| --- | --- |
| C[S@](=O)[C@@H]1C(=O)OC[C@H]1C1CC1 | 0.0 |
| C[S@](=O)[C@H]1C(=O)OC[C@@H]1C1CC1 | 0.2 |
| C[S@](=O)[C@H]1C(=O)OC[C@H]1C1CC1 | 0.8 |
| C[S@](=O)[C@@H]1C(=O)OC[C@@H]1C1CC1 | 1.1 |

### C15H20ClN5O2S (±0.3 kcal/mol)

| isomer | ΔH relative to the lowest isomer listed (kcal/mol) |
| --- | --- |
| O=C(Oc1cnc(Cl)nn1)[C@]12NCCC[C@H]1[C@@H]1CCS[C@H]1CCN2 | 0.0 |
| O=C(Oc1cnc(Cl)nn1)[C@]12NCCC[C@@H]1[C@H]1CCS[C@H]1CCN2 | 1.8 |
| O=C(Oc1cnc(Cl)nn1)[C@]12NCCC[C@H]1[C@H]1CCS[C@@H]1CCN2 | 2.5 |
| O=C(Oc1cnc(Cl)nn1)[C@]12NCCC[C@H]1[C@H]1CCS[C@H]1CCN2 | 4.2 |